# Computed bonds broken and formed (isolated molecules, 298.15 K, bond dissociation enthalpies in kcal/mol, ±0.5 kcal/mol)

C1CC(N2CCN=N2)C1 + Br → BrC1CCC1 + C1CNN=N1: ΔH 3.1 kcal/mol
  broken: C-N in C1CC(N2CCN=N2)C1 81.0, Br-H in Br 87.2
  formed: C-Br in BrC1CCC1 73.0, N-H in C1CNN=N1 92.1